**Calculated bonds broken and formed (isolated molecules, 298.15 K, bond dissociation enthalpies in kcal/mol, ±0.5 kcal/mol)**

NCCP(=O)(O)O + hydrogen fluoride (F) -> NF + CCP(=O)(O)O; broken N-C in NCCP(=O)(O)O 89.7, F-H in hydrogen fluoride (F) 136.3; formed N-F in NF 69.7, C-H in CCP(=O)(O)O 101.4; ΔH 226.0 - 171.1 = 54.9 kcal/mol